Reaction enthalpies from bond strengths, computed (isolated molecules, 298.15 K, bond dissociation enthalpies in kcal/mol, from a machine-learned potential, ±0.5 kcal/mol)

C#CCC(N)O + chlorine (ClCl) → C#CCC(N)(O)Cl + hydrogen chloride (Cl)
Broken: C-H in C#CCC(N)O 94.7, Cl-Cl in chlorine (ClCl) 57.8
Formed: C-Cl in C#CCC(N)(O)Cl 83.1, H-Cl in hydrogen chloride (Cl) 103.0
ΔH = 152.5 - 186.1 = -33.6 kcal/mol